Computed isomers (isolated molecules, 298.15 K, from a machine-learned potential, ±0.2 kcal/mol)

**C12H23ClN4S2**

isomer: relative enthalpy (kcal/mol)
- NC[C@@H]1C[C@@]23CNCSC[C@@H](Cl)[C@@H]2CN[C@H]3NCS1: 3.7
- NC[C@@H]1C[C@@]23CNCSC[C@H](Cl)[C@@H]2CN[C@@H]3NCS1: 1.8
- NC[C@@H]1C[C@@]23CNCSC[C@H](Cl)[C@@H]2CN[C@H]3NCS1: 0.0
- NC[C@@H]1C[C@@]23CNCSC[C@@H](Cl)[C@H]2CN[C@@H]3NCS1: 1.2

**C10H19N**

- CN[C@@H]1CC[C@@H]2CCC[C@]21C: 9.2
- CN[C@@H]1CC[C@@H]2CCC[C@@]21C: 0.0
- CN[C@@H]1CC[C@H]2CCC[C@]21C: 0.3
- CN[C@@H]1CC[C@H]2CCC[C@@]21C: 10.0

**C12H13FO**

- CC[C@@H](C=O)/C=C/c1ccc(F)cc1: 0.0
- CC[C@@H](C=O)/C=C\c1ccc(F)cc1: 1.4